A distorted molecule, computed positions (Å) and forces (eV/Å, ±0.009). Atoms in the order of the SMILES, hydrogens last

## CS/C(O)=C\C(=O)Cc1ccc(N)cc1

Energy above the relaxed shape: 5.532 eV

C1: at (0.829, 2.471, -2.183); force (-3.328, -2.569, -1.555)
S2: at (0.729, 3.896, -1.102); force (0.995, 0.848, -2.436)
C3: at (0.553, 3.166, 0.360); force (-3.768, -3.138, 3.619)
O4: at (1.171, 3.663, 1.469); force (2.159, 1.473, -2.053)
C5: at (-0.371, 2.191, 0.678); force (0.569, -1.982, 3.920)
C6: at (-1.523, 1.544, -0.050); force (6.993, 3.218, 4.210)
O7: at (-1.724, 2.039, -1.065); force (-3.559, 2.109, -7.180)
C8: at (-2.033, 0.417, 0.513); force (-4.635, -7.047, 4.446)
C9: at (-1.133, -0.847, 0.660); force (-1.891, 2.280, -9.575)
C10: at (-0.798, -1.411, -0.770); force (0.874, -0.721, 2.850)
C11: at (0.069, -2.478, -0.924); force (1.002, 1.800, 4.746)
C12: at (0.894, -2.920, 0.275); force (-10.334, 7.541, -0.747)
N13: at (1.746, -3.786, 0.163); force (7.565, -8.950, -0.729)
C14: at (0.417, -2.403, 1.454); force (-0.313, 0.309, 1.164)
C15: at (-0.603, -1.397, 1.678); force (3.931, -3.837, -1.051)
H16: at (1.385, 2.742, -3.071); force (0.301, 0.115, 0.064)
H17: at (-0.361, 2.175, -2.632); force (3.556, 0.952, 1.451)
H18: at (1.211, 1.473, -1.739); force (-0.445, 1.997, -0.329)
H19: at (1.903, 4.152, 0.996); force (-0.478, -0.312, 1.571)
H20: at (-0.276, 1.705, 1.807); force (0.172, 1.630, -2.759)
H21: at (-2.943, 0.070, -0.109); force (1.126, 0.648, 1.193)
H22: at (-2.320, 0.440, 1.676); force (0.021, 1.055, -2.500)
H23: at (-1.164, -0.966, -1.665); force (-0.692, 0.504, -0.267)
H24: at (0.551, -2.803, -1.756); force (0.349, -0.765, -3.150)
H25: at (1.872, -4.449, 0.926); force (0.179, 0.815, 0.230)
H26: at (1.829, -4.400, -0.649); force (-0.293, 1.104, -0.112)
H27: at (0.866, -2.752, 2.346); force (0.560, -0.414, 0.885)
H28: at (-0.704, -1.033, 2.590); force (-0.612, 1.341, 4.095)